Molecules relaxed and distorted, computed positions (nm). Atoms in the order of the SMILES, hydrogens last

OB(O)/C=C/OC(F)(F)F

Relaxed:
O1: at (0.2091, -0.1078, -0.0350)
B2: at (0.0940, -0.1469, -0.0979)
O3: at (0.0861, -0.2505, -0.1866)
C4: at (-0.0363, -0.0690, -0.0673)
C5: at (-0.0346, 0.0334, 0.0173)
O6: at (-0.1506, 0.1037, 0.0445)
C7: at (-0.1391, 0.2037, 0.1341)
F8: at (-0.0523, 0.2970, 0.0948)
F9: at (-0.0978, 0.1601, 0.2532)
F10: at (-0.2576, 0.2595, 0.1483)
H11: at (0.2872, -0.1585, -0.0567)
H12: at (0.1682, -0.2965, -0.2037)
H13: at (-0.1302, -0.0961, -0.1137)
H14: at (0.0540, 0.0680, 0.0687)

12.3 kJ/mol higher:
O1: at (0.2074, -0.1099, -0.0303)
B2: at (0.0938, -0.1471, -0.0948)
O3: at (0.0869, -0.2527, -0.1847)
C4: at (-0.0364, -0.0685, -0.0665)
C5: at (-0.0377, 0.0319, 0.0169)
O6: at (-0.1519, 0.1040, 0.0461)
C7: at (-0.1390, 0.2035, 0.1340)
F8: at (-0.0536, 0.2967, 0.0950)
F9: at (-0.0988, 0.1588, 0.2536)
F10: at (-0.2576, 0.2569, 0.1499)
H11: at (0.2886, -0.1560, -0.0581)
H12: at (0.1668, -0.2974, -0.2085)
H13: at (-0.1292, -0.0952, -0.1188)
H14: at (0.0567, 0.0665, 0.0698)

C/N=C(\COC)c1ccc(F)cc1

Relaxed:
C1: at (-0.2330, -0.1387, -0.1533)
N2: at (-0.1778, -0.0465, -0.0552)
C3: at (-0.0551, -0.0114, -0.0606)
C4: at (0.0440, -0.0569, -0.1664)
O5: at (0.1525, -0.1296, -0.1123)
C6: at (0.1124, -0.2551, -0.0614)
C7: at (-0.0053, 0.0829, 0.0431)
C8: at (-0.0942, 0.1333, 0.1389)
C9: at (-0.0515, 0.2224, 0.2360)
C10: at (0.0817, 0.2607, 0.2368)
F11: at (0.1235, 0.3467, 0.3310)
C12: at (0.1725, 0.2133, 0.1443)
C13: at (0.1281, 0.1241, 0.0472)
H14: at (-0.1731, -0.2293, -0.1647)
H15: at (-0.2421, -0.0912, -0.2513)
H16: at (-0.3325, -0.1676, -0.1208)
H17: at (0.0872, 0.0307, -0.2150)
H18: at (-0.0065, -0.1162, -0.2429)
H19: at (0.2011, -0.3022, -0.0201)
H20: at (0.0718, -0.3183, -0.1410)
H21: at (0.0373, -0.2445, 0.0174)
H22: at (-0.1971, 0.1013, 0.1351)
H23: at (-0.1191, 0.2622, 0.3102)
H24: at (0.2754, 0.2454, 0.1488)
H25: at (0.1994, 0.0848, -0.0236)

286.2 kJ/mol higher:
C1: at (-0.2330, -0.1387, -0.1533)
N2: at (-0.1778, -0.0465, -0.0552)
C3: at (-0.0551, -0.0114, -0.0606)
C4: at (0.0440, -0.0569, -0.1664)
O5: at (0.1525, -0.1296, -0.1123)
C6: at (0.1124, -0.2551, -0.0614)
C7: at (-0.0053, 0.0829, 0.0431)
C8: at (-0.0942, 0.1333, 0.1389)
C9: at (-0.0515, 0.2224, 0.2360)
C10: at (0.0817, 0.2607, 0.2368)
F11: at (0.1235, 0.3467, 0.3310)
C12: at (0.1415, 0.2036, 0.1430)
C13: at (0.1281, 0.1241, 0.0472)
H14: at (-0.1731, -0.2293, -0.1647)
H15: at (-0.2421, -0.0912, -0.2513)
H16: at (-0.3325, -0.1676, -0.1208)
H17: at (0.0872, 0.0307, -0.2150)
H18: at (-0.0065, -0.1162, -0.2429)
H19: at (0.2011, -0.3022, -0.0201)
H20: at (0.0718, -0.3183, -0.1410)
H21: at (0.0373, -0.2445, 0.0174)
H22: at (-0.1971, 0.1013, 0.1351)
H23: at (-0.1191, 0.2622, 0.3102)
H24: at (0.2754, 0.2454, 0.1488)
H25: at (0.1994, 0.0848, -0.0236)